Enthalpies of isomers (computed, isolated molecules, 298.15 K, from a machine-learned potential, ±0.5 kcal/mol)

**C11H14N2S**

| isomer | ΔH relative to the lowest isomer listed (kcal/mol) |
| --- | --- |
| CSc1ccc2c(N(C)C)c[nH]c2c1 | 26.9 |
| CSc1c[nH]c2cc(N(C)C)ccc12 | 25.0 |
| CSc1cc2cccc(N(C)C)c2[nH]1 | 23.9 |
| CC(C)(C)c1cc(-c2cccs2)n[nH]1 | 22.6 |
| CSc1nc2ccc(C(C)C)cc2[nH]1 | 4.2 |
| CC(C)(C)c1ccc2nc(S)[nH]c2c1 | 3.7 |
| CSc1ccc2nc(C(C)C)[nH]c2c1 | 3.7 |
| CC(C)(C)c1nc2ccc(S)cc2[nH]1 | 0.0 |

**C7H16N2**

| isomer | ΔH relative to the lowest isomer listed (kcal/mol) |
| --- | --- |
| CC(C)(C)[N@@]1C[C@@H]1CN | 33.1 |
| CC(C)(C)[C@@H]1N[C@H]1CN | 28.0 |
| CN(C)[C@@H]1CCC[C@@H]1N | 18.7 |
| CC(C)CC(=N)N(C)C | 13.9 |
| NC[C@@H]1CCC[C@H]1CN | 10.8 |
| NC[C@@H]1CCC[C@H](N)C1 | 3.5 |
| NC[C@@H]1CCCC[C@H]1N | 3.5 |
| C[C@@H]1C[C@H](N)CC[C@H]1N | 0.0 |